**Bond dissociation enthalpies (computed, isolated molecules, 298.15 K, from a machine-learned potential, ±1.9 kJ/mol)**

N#CCCSCCCO

| bond | radicals formed | bond dissociation enthalpy (kJ/mol) |
| --- | --- | --- |
| C-S | [CH2]CC#N + OCCC[S] | 313.0 |
| C-S | N#CCC[S] + [CH2]CCO | 317.6 |
| C-C | [CH2]C#N + [CH2]SCCCO | 319.1 |
| C-C | [CH2]SCCC#N + [CH2]CO | 350.8 |
| C-C | [CH2]CSCCC#N + [CH2]O | 363.5 |
| C-H | N#C[CH]CSCCCO + [H] | 382.8 |
| C-H | N#CCCS[CH]CCO + [H] | 389.1 |
| C-H | N#CC[CH]SCCCO + [H] | 390.5 |
| C-H | N#CCCSCC[CH]O + [H] | 392.7 |
| C-O | [CH2]CCSCCC#N + [OH] | 403.8 |
| C-H | N#CCCSC[CH]CO + [H] | 407.6 |
| O-H | N#CCCSCCC[O] + [H] | 442.3 |
| C-C | [C]#N + [CH2]CSCCCO | 504.6 |

N#CCCSCCN

| bond | radicals formed | bond dissociation enthalpy (kJ/mol) |
| --- | --- | --- |
| C-S | [CH2]CC#N + NCC[S] | 308.8 |
| C-C | [CH2]C#N + [CH2]SCCN | 314.1 |
| C-S | N#CCC[S] + [CH2]CN | 314.5 |
| C-C | [CH2]SCCC#N + [CH2]N | 316.5 |
| C-N | [CH2]CSCCC#N + [NH2] | 356.3 |
| C-H | N#CCCSC[CH]N + [H] | 373.7 |
| C-H | N#C[CH]CSCCN + [H] | 389.1 |
| C-H | N#CC[CH]SCCN + [H] | 390.3 |
| C-H | N#CCCS[CH]CN + [H] | 392.8 |
| N-H | N#CCCSCC[NH] + [H] | 417.9 |
| C-C | [C]#N + [CH2]CSCCN | 503.0 |

N#CCCSCN

| bond | radicals formed | bond dissociation enthalpy (kJ/mol) |
| --- | --- | --- |
| C-S | N#CCC[S] + [CH2]N | 286.8 |
| C-S | [CH2]CC#N + NC[S] | 310.3 |
| C-C | [CH2]C#N + [CH2]SCN | 312.7 |
| C-N | [CH2]SCCC#N + [NH2] | 334.0 |
| C-H | N#CCCS[CH]N + [H] | 370.0 |
| C-H | N#C[CH]CSCN + [H] | 382.6 |
| C-H | N#CC[CH]SCN + [H] | 390.6 |
| N-H | N#CCCSC[NH] + [H] | 418.3 |
| C-C | [C]#N + [CH2]CSCN | 499.2 |

N#CCSCBr

| bond | radicals formed | bond dissociation enthalpy (kJ/mol) |
| --- | --- | --- |
| C-Br | [CH2]SCC#N + [Br] | 266.5 |
| C-S | [CH2]C#N + [S]CBr | 277.5 |
| C-S | N#CC[S] + [CH2]Br | 313.4 |
| C-H | N#C[CH]SCBr + [H] | 365.1 |
| C-H | N#CCS[CH]Br + [H] | 396.7 |
| C-C | [C]#N + [CH2]SCBr | 468.0 |